# Computed conformers of NC(=O)[C@H]1[C@@H](Br)c2ccccc2[C@H]1O[C@H]1CCC[C@H]2NCC[C@@H]2C1 (isolated molecules, atoms numbered as in the SMILES, hydrogens last, ±0.1 kcal/mol)

| conformer | shape | energy above the lowest (kcal/mol) |
| --- | --- | --- |
| 1 | H25-N1-C2-O3 -11°; N1-C2-C4-C5 -122°; C12-C13-O14-C15 -61°; C13-O14-C15-C16 163°; hydrogen bond N1-H···O14 1.94 Å | 0.00 |
| 2 | H25-N1-C2-O3 -164°; N1-C2-C4-C5 -121°; C12-C13-O14-C15 -61°; C13-O14-C15-C16 101°; hydrogen bond N1-H···O14 1.94 Å | 0.09 |
| 3 | H25-N1-C2-O3 -7°; N1-C2-C4-C5 -131°; C12-C13-O14-C15 22°; C13-O14-C15-C16 132°; hydrogen bond N1-H···O14 1.95 Å | 1.11 |
| 4 | H25-N1-C2-O3 4°; N1-C2-C4-C5 -44°; C12-C13-O14-C15 -167°; C13-O14-C15-C16 76° | 1.19 |
| 5 | H25-N1-C2-O3 -6°; N1-C2-C4-C5 -144°; C12-C13-O14-C15 61°; C13-O14-C15-C16 158°; hydrogen bond N1-H···O14 2.01 Å | 1.22 |